# Conformers (calculated, isolated molecules, atoms numbered as in the SMILES, hydrogens last, ±0.4 kJ/mol)

## Cl[C@@H]1CC[C@@H]2CCC[C@@H]2C1

| conformer | shape | relative energy (kJ/mol) |
| --- | --- | --- |
| 1 | Cl1 on C2 axial; C6 on C5 equatorial; C8 on C9 axial | 0.0 |
| 2 | differs in other angles | 6.5 |
| 3 | differs in other angles | 11.4 |

## Cl[C@@H]1CC[C@@H]2CCC[C@H]2C1

| conformer | shape | relative energy (kJ/mol) |
| --- | --- | --- |
| 1 | Cl1 on C2 axial; C6 on C5 equatorial; C8 on C9 equatorial | 0.0 |
| 2 | differs in other angles | 25.4 |

## Cl[C@@H]1CC[C@H]2CCC[C@@H]2C1

| conformer | shape | relative energy (kJ/mol) |
| --- | --- | --- |
| 1 | Cl1 on C2 equatorial; C6 on C5 equatorial; C8 on C9 equatorial | 0.0 |
| 2 | differs in other angles | 26.3 |